Deprotonation enthalpies, calculated (isolated molecules, 298.15 K, ±2 kJ/mol)

COC(=O)c1cccc(NCSC)c1:

{"ion_formed": "COC(=O)c1cccc([N-]CSC)c1", "atom": "N", "deprotonation_enthalpy_kj_per_mol": 1473.5}

COC(=O)c1cccc(NCc2ccccc2)c1:

{"ion_formed": "COC(=O)c1cccc([N-]Cc2ccccc2)c1", "atom": "N", "deprotonation_enthalpy_kj_per_mol": 1482.3}

COCNc1cccc(C(C)(C)C)c1:

{"ion_formed": "COC[N-]c1cccc(C(C)(C)C)c1", "atom": "N", "deprotonation_enthalpy_kj_per_mol": 1507.9}